## Dissociation curves (calculated, gas phase, molecules kept rigid in the shapes that they have in contact, zero with the same shapes far apart, ±0.1 kcal/mol)

### FCC1CC1 and N#Cc1ccccc1, C···N

distance (Å),interaction energy (kcal/mol)
3.09,-3.5
3.29,-4.8
3.49,-5.1
3.69,-4.9
3.89,-4.5
4.19,-3.7
4.49,-2.9
4.99,-2.0
5.49,-1.4
6.49,-0.7
7.49,-0.4
9.49,-0.2

### NCCN=C=O and c1cnc[nH]1, N···H

distance (Å),interaction energy (kcal/mol)
1.58,-3.9
1.78,-7.9
1.98,-8.8
2.18,-8.3
2.38,-7.3
2.68,-5.6
2.98,-4.2
3.48,-2.5
3.98,-1.5
4.98,-0.6
5.98,-0.3
7.98,-0.1